Effects of one substituent (computed, gas phase, 298.15 K, ±1.8 kJ/mol)

**Bond dissociation enthalpy**

| substituent | molecule | product | bond dissociation enthalpy (kJ/mol) |
| --- | --- | --- | --- |
| methylthio | CSCC(O)CCl | CS[CH]C(O)CCl + [H] | 393.5 |
| trifluoromethyl | OC(CCl)CC(F)(F)F | OC([CH]C(F)(F)F)CCl + [H] | 430.2 |
| formyl | O=CCC(O)CCl | O=C[CH]C(O)CCl + [H] | 389.7 |
| fluoro | OC(CF)CCl | OC([CH]F)CCl + [H] | 422.8 |
| cyano | N#CCC(O)CCl | N#C[CH]C(O)CCl + [H] | 395.7 |
| chloro | OC(CCl)CCl | OC([CH]Cl)CCl + [H] | 414.2 |
| bromo | OC(CCl)CBr | OC([CH]Br)CCl + [H] | 419.7 |
| acetamido | CC(=O)NCC(O)CCl | CC(=O)N[CH]C(O)CCl + [H] | 398.8 |

| substituent | molecule | product | bond dissociation enthalpy (kJ/mol) |
| --- | --- | --- | --- |
| dimethylphosphino | CCCP(C)C | [CH3] + [CH2]CP(C)C | 367.6 |
| phosphonooxy | CCCOP(=O)(O)O | [CH3] + [CH2]COP(=O)(O)O | 381.3 |
| azido | CCCN=[N+]=[N-] | [CH3] + [CH2]CN=[N+]=[N-] | 379.6 |
| hydroxy | CCCO (1-propanol) | [CH3] + [CH2]CO | 375.3 |
| hydroxymethyl | CCCCO (1-butanol) | [CH3] + [CH2]CCO | 374.1 |
| dimethylamino | CCCN(C)C | [CH3] + [CH2]CN(C)C | 372.6 |
| isopropenyl | C=C(C)CCC | [CH2]CC(=C)C + [CH3] | 374.4 |
| 4-fluorophenyl | CCCc1ccc(F)cc1 | [CH3] + [CH2]Cc1ccc(F)cc1 | 376.6 |

**Proton affinity**

| substituent | molecule | product | proton affinity (kJ/mol) |
| --- | --- | --- | --- |
| ethynyl | C#Cc1ccc2ccc(C(C)(C)C)nc2c1 | C#Cc1ccc2ccc(C(C)(C)C)[nH+]c2c1 | 976.5 |
| nitro | CC(C)(C)c1ccc2ccc([N+](=O)[O-])cc2n1 | CC(C)(C)c1ccc2ccc([N+](=O)[O-])cc2[nH+]1 | 942.1 |
| carbamoyl | CC(C)(C)c1ccc2ccc(C(N)=O)cc2n1 | CC(C)(C)c1ccc2ccc(C(N)=O)cc2[nH+]1 | 972.0 |
| aminomethyl | CC(C)(C)c1ccc2ccc(CN)cc2n1 | CC(C)(C)c1ccc2ccc(CN)cc2[nH+]1 | 998.6 |
| methylthio | CSc1ccc2ccc(C(C)(C)C)nc2c1 | CSc1ccc2ccc(C(C)(C)C)[nH+]c2c1 | 989.9 |
| cyclopropyl | CC(C)(C)c1ccc2ccc(C3CC3)cc2n1 | CC(C)(C)c1ccc2ccc(C3CC3)cc2[nH+]1 | 996.3 |
| bromo | CC(C)(C)c1ccc2ccc(Br)cc2n1 | CC(C)(C)c1ccc2ccc(Br)cc2[nH+]1 | 968.8 |
| formyl | CC(C)(C)c1ccc2ccc(C=O)cc2n1 | CC(C)(C)c1ccc2ccc(C=O)cc2[nH+]1 | 959.4 |